Heats of reaction (computed, isolated molecules, 298.15 K, ±0.6 to 1.2 kcal/mol):

reaction: type, ΔH (kcal/mol), ΔG (kcal/mol)
NN(c1cnncc1C=NC1CCCCC1)C(F)(F)B(O)O + ClCl → NN(c1cnnc(Cl)c1C=NC1CCCCC1)C(F)(F)B(O)O + Cl: chlorination of the aromatic ring, -30.5, -28.7
NN(c1cnncc1C=NC1CCCCC1)C(F)(F)B(O)O + O[N+](=O)[O-] → NN(c1c(C=NC2CCCCC2)cnnc1[N+](=O)[O-])C(F)(F)B(O)O + O: nitration of the aromatic ring with nitric acid, -19.6, -17.3
c1csc(C2=NCCO2)c1 + ClCl → Clc1ccc(C2=NCCO2)s1 + Cl: chlorination of the aromatic ring, -25.5, -25.0
c1csc(C2=NCCO2)c1 + O[N+](=O)[O-] → O=[N+]([O-])c1ccsc1C1=NCCO1 + O: nitration of the aromatic ring with nitric acid, -22.9, -21.1
CCC1CCCC(CO)N1 + ClCl → CC(Cl)C1CCCC(CO)N1 + Cl: chlorination of a saturated carbon, -30.9, -30.4
CCC1CCCC(CO)N1 → C=C1CCCC(CC)N1 + O: loss of water, 5.1, -6.4
CC(=O)N1CCOC(c2ccccc2)C1 + ClCl → CC(=O)N1CCOC(c2ccc(Cl)cc2)C1 + Cl: chlorination of the aromatic ring, -29.3, -28.7
CC(=O)N1CCOC(c2ccccc2)C1 + ClCl → CC(=O)N1CCOC(Cl)(c2ccccc2)C1 + Cl: chlorination of a saturated carbon, -33.5, -32.1
O=C(CC1CC1)Nc1cccc(C(F)(F)F)c1 + [H][H] → CC(C)CC(=O)Nc1cccc(C(F)(F)F)c1: opening of the three-membered ring with hydrogen, -37.4, -29.4
O=C(CC1CC1)Nc1cccc(C(F)(F)F)c1 + ClCl → O=C(Nc1cccc(C(F)(F)F)c1)C(Cl)C1CC1 + Cl: chlorination of a saturated carbon, -28.6, -27.7
C=CC[Si](C)(C)c1cc(S(N)(=O)=O)cs1 + C → C=CC + C[Si](C)(C)c1cc(S(N)(=O)=O)cs1: exchange of groups with methane, 1.6, -0.7
C=CC[Si](C)(C)c1cc(S(N)(=O)=O)cs1 + O → C[Si](C)(CCCO)c1cc(S(N)(=O)=O)cs1: addition of water to the C=C bond, -9.0, 3.8